Geometry of C/C=C(/C#N)c1ccc(SC)c(C(C)C)c1F, C14H16FNS, computed (isolated molecules, Å, at the energy minimum)

33
C/C=C(/C#N)c1ccc(SC)c(C(C)C)c1F C14H16FNS
H 0.6597 2.9510 -1.2881
C -2.9351 -1.9714 -1.0495
H -2.6958 -1.1426 -0.3879
C -2.1410 -1.9247 -2.3084
H -0.7612 -1.7560 2.3424
C -0.3260 -0.8819 2.8218
H 0.7468 4.5069 0.3004
C 1.7135 4.1010 0.5886
C -0.1344 1.0771 -1.8955
H -0.0279 -1.1632 3.8317
H -3.9987 -1.9408 -1.2834
H 2.3019 -1.7149 2.9726
S 1.5400 2.5574 1.4884
C 0.7815 1.4971 0.3005
H 2.1908 4.7828 1.2884
H 1.6678 -2.3008 1.4338
C -0.0662 -0.6513 -0.2742
H 2.3528 3.9834 -0.2832
C 0.8901 -0.3663 2.0515
H -2.7451 -2.9010 -0.5116
H -2.4754 -2.5488 -3.1280
C 0.4560 1.9370 -0.9852
H -0.3728 1.4279 -2.8903
N 0.0176 -1.1513 -4.8912
F -0.2758 -1.9434 0.0455
C 2.0009 -1.4139 1.9693
H -1.0928 -0.1113 2.8977
C -1.0596 -1.1564 -2.5288
C 0.5232 0.1670 0.6827
C -0.4295 -0.2401 -1.5524
C -0.4673 -1.1702 -3.8388
H 2.8749 -1.0113 1.4586
H 1.2872 0.4732 2.6228

Rotational constants (GHz): 0.601, 0.302, 0.231